Calculated electron affinities of radicals (gas phase, 298.15 K, machine-learned potential, ±2 kJ/mol)

radical	anion	electron affinity (kJ/mol)
O=C[C](O)C(O)OC(F)(F)F	O=C[C-](O)C(O)OC(F)(F)F	226.0